Conformers (computed, isolated molecules, atoms numbered as in the SMILES, hydrogens last, ±0.4 kJ/mol)

NC(=O)Sc1cncnc1C[C@H]1N[C@@H](Br)OC[C@@H]1N:

conformer: shape | ΔE (kJ/mol)
1: H20-N1-C2-O3 13°; N1-C2-S4-C5 176°; C2-S4-C5-C6 111°; N9-C10-C11-C12 -65°; C10-C11-C12-N13 77°; hydrogen bond N13-H···N9 2.23 Å | 0.00
2: H20-N1-C2-O3 -161°; N1-C2-S4-C5 -173°; C2-S4-C5-C6 -90°; N9-C10-C11-C12 57°; C10-C11-C12-N13 -75°; hydrogen bond N13-H···N9 2.22 Å | 2.92
3: H20-N1-C2-O3 8°; N1-C2-S4-C5 175°; C2-S4-C5-C6 -102°; N9-C10-C11-C12 30°; C10-C11-C12-N13 -67°; hydrogen bond N13-H···N9 2.10 Å; hydrogen bond N19-H···O3 2.11 Å | 3.17
4: H20-N1-C2-O3 161°; N1-C2-S4-C5 174°; C2-S4-C5-C6 88°; N9-C10-C11-C12 -82°; C10-C11-C12-N13 -76°; hydrogen bond N13-H···O3 2.13 Å | 5.78
5: H20-N1-C2-O3 -10°; N1-C2-S4-C5 178°; C2-S4-C5-C6 71°; N9-C10-C11-C12 81°; C10-C11-C12-N13 66°; C11 on C12 equatorial; Br15 on C14 equatorial; N19 on C18 equatorial | 11.51

C=C[C@H]1C(=O)NC(=O)[C@H]1c1ccc(C#N)cc1:

1: C1-C2-C3-C4 4°; C7-C9-C10-C11 -146° | 0.00
2: C1-C2-C3-C4 117°; C7-C9-C10-C11 -159° | 0.28
3: C1-C2-C3-C4 120°; C7-C9-C10-C11 -146° | 0.41
4: C1-C2-C3-C4 7°; C7-C9-C10-C11 51° | 3.15
5: C1-C2-C3-C4 -96°; C7-C9-C10-C11 -14° | 8.28